# Bonds broken and formed (computed, gas phase, 298.15 K, bond dissociation enthalpies in kcal/mol, machine-learned potential, ±0.4 kcal/mol)

[N-]=[N+]=CC(F)F + hydrogen chloride (Cl) → [N-]=[N+]=CC(F)(F)Cl + hydrogen ([H][H]): ΔH 16.0 kcal/mol
  broken: C-H in [N-]=[N+]=CC(F)F 94.9, Cl-H in hydrogen chloride (Cl) 103.0
  formed: C-Cl in [N-]=[N+]=CC(F)(F)Cl 77.8, H-H in hydrogen ([H][H]) 104.1